Distorted molecules: computed positions (nm), relaxed positions (nm), forces (kJ/mol/nm, ±9) and work on the way back, half of force times distance (kJ/mol); atoms in the order of the SMILES, hydrogens last

COC/C=C\[C@@H](O)C#N:

atom x y z x0 y0 z0 Fx Fy Fz work
C1 -0.1615 0.0959 0.0789 -0.1613 0.0963 0.0765 -176 734 -2731 3.4
O2 -0.1421 -0.0318 0.0149 -0.1415 -0.0298 0.0139 -198 1030 7 1.0
C3 -0.0607 -0.1164 0.0920 -0.0629 -0.1179 0.0924 -775 -723 262 1.4
C4 0.0839 -0.0816 0.0962 0.0836 -0.0829 0.0966 123 -144 204 0.1
C5 0.1581 -0.0338 -0.0036 0.1587 -0.0333 -0.0019 804 40 593 0.8
C6 0.1168 -0.0019 -0.1451 0.1169 -0.0024 -0.1443 100 -313 111 0.1
O7 0.0116 -0.0783 -0.1959 0.0144 -0.0816 -0.1970 2290 -677 -1770 5.3
C8 0.0844 0.1415 -0.1509 0.0837 0.1420 -0.1541 -339 2098 -322 1.2
N9 0.0570 0.2555 -0.1555 0.0551 0.2540 -0.1582 386 -1703 133 0.7
H10 -0.2150 0.1632 0.0043 -0.2159 0.1584 0.0063 498 -1027 940 3.2
H11 -0.0677 0.1456 0.0978 -0.0662 0.1442 0.1000 438 -21 265 0.6
H12 -0.2188 0.0852 0.1662 -0.2196 0.0836 0.1679 -714 -200 1165 1.4
H13 -0.0773 -0.2166 0.0503 -0.0767 -0.2170 0.0492 236 140 73 0.0
H14 -0.1027 -0.1187 0.1929 -0.1022 -0.1200 0.1944 215 -32 146 0.2
H15 0.1322 -0.1014 0.1921 0.1329 -0.1013 0.1913 -12 117 -316 0.1
H16 0.2630 -0.0131 0.0219 0.2624 -0.0110 0.0196 -416 -15 -352 0.5
H17 0.2045 -0.0206 -0.2089 0.2037 -0.0190 -0.2082 -382 124 79 0.3
H18 -0.0636 -0.0638 -0.1447 -0.0651 -0.0623 -0.1446 -2079 569 1515 2.1

Sum of the work: 22.4 kJ/mol. Energy above the relaxed shape: 22.3 kJ/mol

C=C[C@@H](S/C=C\OC)N(C)C:

atom x y z x0 y0 z0 Fx Fy Fz work
C1 0.1832 -0.0123 -0.2710 0.1838 -0.0103 -0.2713 -285 149 -10 0.1
C2 0.1623 -0.0825 -0.1600 0.1641 -0.0808 -0.1601 164 334 -205 0.4
C3 0.0289 -0.1296 -0.1107 0.0306 -0.1290 -0.1114 926 392 -2 0.9
S4 0.0236 -0.1196 0.0750 0.0214 -0.1189 0.0741 -234 -323 -37 0.2
C5 0.0842 0.0407 0.1042 0.0831 0.0422 0.1035 199 622 -101 0.4
C6 0.0696 0.1050 0.2210 0.0705 0.1034 0.2214 444 -5 -329 0.1
O7 0.0098 0.0437 0.3248 0.0065 0.0446 0.3258 -537 312 1031 1.5
C8 -0.0015 0.1272 0.4427 -0.0029 0.1265 0.4409 -978 -1142 -949 1.9
N9 -0.0786 -0.0734 -0.1850 -0.0813 -0.0747 -0.1836 -1684 -1780 387 3.7
C10 -0.2009 -0.1592 -0.1667 -0.2005 -0.1565 -0.1689 -12 1863 -2056 4.8
C11 -0.1120 0.0598 -0.1518 -0.1118 0.0641 -0.1525 -464 2362 -163 5.1
H12 0.2821 0.0185 -0.2997 0.2837 0.0176 -0.3016 215 -38 -26 0.2
H13 0.1011 0.0189 -0.3331 0.1011 0.0187 -0.3345 -118 -15 -161 0.1
H14 0.2480 -0.1070 -0.1009 0.2484 -0.1105 -0.0988 258 -307 411 1.0
H15 0.0263 -0.2356 -0.1289 0.0278 -0.2375 -0.1249 -49 -586 193 0.9
H16 0.1394 0.0890 0.0245 0.1369 0.0917 0.0240 -96 -6 77 0.1
H17 0.1113 0.2044 0.2401 0.1123 0.2019 0.2389 -114 -322 -205 0.5
H18 -0.0571 0.0688 0.5166 -0.0564 0.0690 0.5157 265 173 -178 0.2
H19 -0.0549 0.2180 0.4198 -0.0579 0.2182 0.4193 -294 303 -119 0.5
H20 0.0956 0.1512 0.4752 0.0964 0.1517 0.4789 1187 263 666 1.8
H21 -0.2807 -0.1137 -0.2335 -0.2787 -0.1169 -0.2336 839 -663 758 1.9
H22 -0.2371 -0.1578 -0.0665 -0.2379 -0.1574 -0.0656 -177 -53 936 0.5
H23 -0.1792 -0.2583 -0.2006 -0.1790 -0.2587 -0.1995 58 -549 -87 0.1
H24 -0.1527 0.0761 -0.0470 -0.1513 0.0758 -0.0509 449 -308 -930 2.2
H25 -0.0207 0.1232 -0.1655 -0.0226 0.1255 -0.1619 -830 -295 262 0.9
H26 -0.1905 0.0970 -0.2250 -0.1862 0.1001 -0.2233 870 -379 836 2.0

Sum of the work: 31.9 kJ/mol. Energy above the relaxed shape: 32.1 kJ/mol

C/C(F)=C/B(O)O:

atom x y z x0 y0 z0 Fx Fy Fz work
C1 -0.2021 0.0737 0.0999 -0.2035 0.0729 0.1020 -580 -1085 110 1.0
C2 -0.0884 -0.0083 0.0424 -0.0897 -0.0031 0.0441 1658 4543 -506 10.3
F3 -0.1078 -0.1327 0.0497 -0.1124 -0.1355 0.0493 -801 -3721 316 7.0
C4 0.0282 0.0421 -0.0088 0.0233 0.0443 -0.0084 -1319 -487 461 2.8
B5 0.1507 -0.0417 -0.0703 0.1401 -0.0372 -0.0693 -5727 2356 2761 37.0
O6 0.1332 -0.1699 -0.0678 0.1361 -0.1736 -0.0721 3416 -5171 -1860 18.5
O7 0.2390 0.0376 -0.1163 0.2444 0.0366 -0.1190 4789 789 -2365 15.7
H8 -0.1854 0.1789 0.0911 -0.1841 0.1796 0.0986 420 525 157 1.0
H9 -0.2966 0.0561 0.0446 -0.2946 0.0510 0.0464 451 -242 269 1.3
H10 -0.2200 0.0445 0.2065 -0.2196 0.0423 0.2053 166 305 -823 0.2
H11 0.0269 0.1513 -0.0108 0.0315 0.1522 -0.0080 292 -306 -14 0.5
H12 0.2145 -0.2220 -0.1121 0.2128 -0.2148 -0.1120 -2727 1470 1478 7.7
H13 0.3096 -0.0193 -0.1537 0.3157 -0.0148 -0.1571 -41 1023 18 2.1

Sum of the work: 105.2 kJ/mol. Energy above the relaxed shape: 105.4 kJ/mol